Reaction energies (computed, isolated molecules, 298.15 K, ±0.5 kcal/mol)

{"reaction": "C=CCCC(=O)O + [H][H] = CCCCC(=O)O", "type": "hydrogenation of the C=C bond", "reaction_enthalpy_kcal_per_mol": -30.3, "delta_g_kcal_per_mol": -21.7}
{"reaction": "C=CCCC(=O)O + O = O=C(O)CCCCO", "type": "addition of water to the C=C bond", "reaction_enthalpy_kcal_per_mol": -10.3, "delta_g_kcal_per_mol": 1.9}
{"reaction": "C=CCCC(=O)O + CO = C=CCCC(=O)OC + O", "type": "esterification with methanol", "reaction_enthalpy_kcal_per_mol": -4.9, "delta_g_kcal_per_mol": -3.6}
{"reaction": "C=CCCC(=O)O + Br = CC(Br)CCC(=O)O", "type": "addition of hydrogen bromide to the C=C bond", "reaction_enthalpy_kcal_per_mol": -20.7, "delta_g_kcal_per_mol": -9.6}